**Conformers, computed (isolated molecules, atoms numbered as in the SMILES, hydrogens last, machine-learned potential, ±0.1 kcal/mol)**

**NC(=O)/C(C[C@@H]1CO1)=N/O**

| conformer | shape | ΔE (kcal/mol) |
| --- | --- | --- |
| 1 | H11-N1-C2-O3 -2°; N1-C2-C4-C5 179°; C2-C4-C5-C6 93°; C4-C5-C6-C7 -91°; C4-N9-O10-H18 -179° | 0.00 |
| 2 | H11-N1-C2-O3 5°; N1-C2-C4-C5 -176°; C2-C4-C5-C6 -79°; C4-C5-C6-C7 -90°; C4-N9-O10-H18 178° | 0.54 |
| 3 | H11-N1-C2-O3 178°; N1-C2-C4-C5 -176°; C2-C4-C5-C6 71°; C4-C5-C6-C7 143°; C4-N9-O10-H18 180° | 0.80 |
| 4 | H11-N1-C2-O3 -174°; N1-C2-C4-C5 169°; C2-C4-C5-C6 -108°; C4-C5-C6-C7 140°; C4-N9-O10-H18 178° | 1.29 |

**NC(=O)/C(C[C@@H]1CO1)=N\O**

| conformer | shape | ΔE (kcal/mol) |
| --- | --- | --- |
| 1 | H11-N1-C2-O3 -164°; N1-C2-C4-C5 7°; C2-C4-C5-C6 -76°; C4-C5-C6-C7 152°; C4-N9-O10-H18 -4°; hydrogen bond N1-H···O8 1.92 Å; hydrogen bond O10-H···O3 1.64 Å | 0.00 |
| 2 | H11-N1-C2-O3 174°; N1-C2-C4-C5 -167°; C2-C4-C5-C6 66°; C4-C5-C6-C7 141°; C4-N9-O10-H18 -179°; hydrogen bond N1-H···O10 1.92 Å | 3.26 |
| 3 | H11-N1-C2-O3 167°; N1-C2-C4-C5 -156°; C2-C4-C5-C6 76°; C4-C5-C6-C7 -93°; C4-N9-O10-H18 179°; hydrogen bond N1-H···O10 1.95 Å | 3.33 |
| 4 | H11-N1-C2-O3 0°; N1-C2-C4-C5 -180°; C2-C4-C5-C6 -71°; C4-C5-C6-C7 -87°; C4-N9-O10-H18 -179°; hydrogen bond N1-H···O10 1.91 Å | 3.58 |

**C=C(C)C[N+](=O)[O-]**

| conformer | shape | ΔE (kcal/mol) |
| --- | --- | --- |
| 1 | C1-C2-C4-N5 117°; C2-C4-N5-O6 91° | 0.00 |
| 2 | C1-C2-C4-N5 0°; C2-C4-N5-O6 91° | 0.86 |

**CN(c1ccncc1)c1ccccn1**

| conformer | shape | ΔE (kcal/mol) |
| --- | --- | --- |
| 1 | C1-N2-C3-C4 156°; C1-N2-C9-C10 145° | 0.00 |
| 2 | C1-N2-C3-C4 -48°; C1-N2-C9-C10 167° | 0.34 |
| 3 | C1-N2-C3-C4 37°; C1-N2-C9-C10 7° | 1.90 |

**O=C(/C=C/C[N+](=O)[O-])CC1CC1**

| conformer | shape | ΔE (kcal/mol) |
| --- | --- | --- |
| 1 | O1-C2-C3-C4 175°; C3-C4-C5-N6 -123°; C4-C5-N6-O7 141°; O1-C2-C9-C10 103°; C2-C9-C10-C11 -75° | 0.00 |
| 2 | O1-C2-C3-C4 177°; C3-C4-C5-N6 -126°; C4-C5-N6-O7 -50°; O1-C2-C9-C10 9°; C2-C9-C10-C11 158° | 0.07 |
| 3 | O1-C2-C3-C4 180°; C3-C4-C5-N6 124°; C4-C5-N6-O7 51°; O1-C2-C9-C10 6°; C2-C9-C10-C11 88° | 0.13 |
| 4 | O1-C2-C3-C4 0°; C3-C4-C5-N6 -1°; C4-C5-N6-O7 -88°; O1-C2-C9-C10 -8°; C2-C9-C10-C11 -159° | 0.23 |
| 5 | O1-C2-C3-C4 1°; C3-C4-C5-N6 0°; C4-C5-N6-O7 88°; O1-C2-C9-C10 -111°; C2-C9-C10-C11 78° | 0.38 |

**C#Cc1nc(C=O)cs1**

| conformer | shape | ΔE (kcal/mol) |
| --- | --- | --- |
| 1 | N4-C5-C6-O7 -180° | 0.00 |
| 2 | N4-C5-C6-O7 0° | 2.94 |